Calculated isomers (gas phase, 298.15 K, machine-learned potential, ±0.3 kcal/mol):

C4H6BrNO2:

isomer,ΔH relative to the lowest isomer listed (kcal/mol)
CC(=O)N[C@H]1O[C@H]1Br,0.0
CC(=O)O[C@H]1N[C@@H]1Br,5.3
O/N=C(\CBr)[C@H]1CO1,48.8
O/N=C(\Br)C[C@H]1CO1,49.3

C11H20N2OS:

isomer,ΔH relative to the lowest isomer listed (kcal/mol)
CS[C@]12CCCCC[C@H]1[C@@H](C(N)=O)CN2,0.0
CS[C@]12CCCCC[C@H]1[C@H](C(N)=O)CN2,0.4
CS[C@]12CCCCC[C@@H]1[C@@H](C(N)=O)CN2,2.1
CS[C@]12CCCCC[C@@H]1[C@H](C(N)=O)CN2,4.2

C12H8ClN7OS:

isomer,ΔH relative to the lowest isomer listed (kcal/mol)
C=CC/C(=N\c1ncnnc1O)c1nsc2c(Cl)nncc12,0.0
C=CC/C(=N/c1ncnnc1O)c1nsc2c(Cl)nncc12,3.5

C20H24N4:

isomer,ΔH relative to the lowest isomer listed (kcal/mol)
CCc1cccc2cncc(/N=C/[C@H]3[C@H](CCN)CC[C@@H]3C#N)c12,0.0
CCc1cccc2cncc(/N=C/[C@H]3[C@@H](CCN)CC[C@@H]3C#N)c12,0.0
CCc1cccc2cncc(/N=C/[C@H]3[C@@H](CCN)CC[C@H]3C#N)c12,1.0
CCc1cccc2cncc(/N=C\[C@H]3[C@H](CCN)CC[C@H]3C#N)c12,2.6